# Conformers, calculated (isolated molecules, atoms numbered as in the SMILES, hydrogens last, from a machine-learned potential, ±0.4 kJ/mol)

## C[Si](C)(C)[C@@]1(C(N)=O)O[C@@]2(O)[C@H]1NC[C@H]2C(=O)Nc1cncnn1

conformer: shape, ΔE (kJ/mol)
1: C1-Si2-C5-C6 -116°; Si2-C5-C6-N7 108°; C5-C6-N7-H34 174°; O9-C10-O11-H36 130°; C14-C15-C16-O17 -41°; hydrogen bond O11-H···N13 2.02 Å; hydrogen bond N18-H···O9 1.93 Å, 0.0
2: C1-Si2-C5-C6 8°; Si2-C5-C6-N7 105°; C5-C6-N7-H34 17°; O9-C10-O11-H36 129°; C14-C15-C16-O17 -42°; hydrogen bond O11-H···N13 2.04 Å; hydrogen bond N18-H···O9 1.92 Å, 0.2
3: C1-Si2-C5-C6 122°; Si2-C5-C6-N7 110°; C5-C6-N7-H34 16°; O9-C10-O11-H36 -83°; C14-C15-C16-O17 -51°; hydrogen bond N18-H···O9 1.90 Å, 7.0

## C[Si](C)(C)[C@@]1(C(N)=O)O[C@]2(O)[C@H](C(=O)Nc3cncnn3)CN[C@@H]21

1: C1-Si2-C5-C6 70°; Si2-C5-C6-N7 107°; C5-C6-N7-H34 19°; O9-C10-O11-H36 46°; C10-C12-C13-O14 -115°; hydrogen bond N15-H···O11 2.25 Å, 0.0
2: C1-Si2-C5-C6 74°; Si2-C5-C6-N7 121°; C5-C6-N7-H34 178°; O9-C10-O11-H36 43°; C10-C12-C13-O14 -110°, 13.4
3: C1-Si2-C5-C6 -53°; Si2-C5-C6-N7 100°; C5-C6-N7-H34 -4°; O9-C10-O11-H36 -84°; C10-C12-C13-O14 143°; hydrogen bond N15-H···O9 1.83 Å, 14.2
4: C1-Si2-C5-C6 62°; Si2-C5-C6-N7 102°; C5-C6-N7-H34 174°; O9-C10-O11-H36 168°; C10-C12-C13-O14 -124°; hydrogen bond N15-H···O11 2.21 Å, 18.5
5: C1-Si2-C5-C6 -51°; Si2-C5-C6-N7 -64°; C5-C6-N7-H34 -27°; O9-C10-O11-H36 -86°; C10-C12-C13-O14 104°; hydrogen bond N15-H···O8 1.99 Å, 27.7

## C[Si](C)(C)[C@@]1([C@@H](O)[N+](=O)[O-])CCCC[C@H]1C(F)(F)F

1: C1-Si2-C5-C6 37°; Si2-C5-C6-O7 51°; C5-C6-O7-H30 94°; C5-C6-N8-O9 -101°; C14-C15-C16-F17 58°; Si2 on C5 axial; C6 on C5 equatorial; C16 on C15 equatorial; hydrogen bond O7-H···O9 1.97 Å, 0.0
2: C1-Si2-C5-C6 45°; Si2-C5-C6-O7 44°; C5-C6-O7-H30 83°; C5-C6-N8-O9 83°; C14-C15-C16-F17 -63°, 15.0
3: C1-Si2-C5-C6 -56°; Si2-C5-C6-O7 -65°; C5-C6-O7-H30 137°; C5-C6-N8-O9 -123°; C14-C15-C16-F17 -48°; Si2 on C5 equatorial; C6 on C5 axial; C16 on C15 axial; hydrogen bond O7-H···O9 1.91 Å, 22.0
4: C1-Si2-C5-C6 -174°; Si2-C5-C6-O7 -69°; C5-C6-O7-H30 123°; C5-C6-N8-O9 65°; C14-C15-C16-F17 -162°; Si2 on C5 equatorial; C6 on C5 axial; C16 on C15 axial; hydrogen bond O7-H···O10 1.89 Å, 22.4

## C[Si](C)(C)[C@@]1([C@H](O)[N+](=O)[O-])CCCC[C@@H]1C(F)(F)F

1: C1-Si2-C5-C6 32°; Si2-C5-C6-O7 -174°; C5-C6-O7-H30 -87°; C5-C6-N8-O9 99°; C14-C15-C16-F17 62°; Si2 on C5 equatorial; C6 on C5 axial; C16 on C15 equatorial; hydrogen bond O7-H···O9 2.02 Å, 0.0
2: C1-Si2-C5-C6 -100°; Si2-C5-C6-O7 -175°; C5-C6-O7-H30 -153°; C5-C6-N8-O9 -48°; C14-C15-C16-F17 -177°; Si2 on C5 equatorial; C6 on C5 axial; C16 on C15 equatorial; hydrogen bond O7-H···O10 1.98 Å, 1.0
3: C1-Si2-C5-C6 -80°; Si2-C5-C6-O7 -75°; C5-C6-O7-H30 -72°; C5-C6-N8-O9 -92°; C14-C15-C16-F17 -177°; Si2 on C5 equatorial; C6 on C5 axial; C16 on C15 equatorial, 4.2
4: C1-Si2-C5-C6 107°; Si2-C5-C6-O7 66°; C5-C6-O7-H30 -176°; C5-C6-N8-O9 166°; C14-C15-C16-F17 43°; Si2 on C5 axial; C6 on C5 equatorial; C16 on C15 axial, 5.6
5: C1-Si2-C5-C6 138°; Si2-C5-C6-O7 -176°; C5-C6-O7-H30 -166°; C5-C6-N8-O9 -32°; C14-C15-C16-F17 -50°, 11.2